**Enthalpies of homolysis of COC(=O)C1CCC(C)CC1, calculated (isolated molecules, 298.15 K, from a machine-learned potential, ±0.02 eV)**

bond: radicals formed; enthalpy of homolysis (eV)
C-O: [CH3] + CC1CCC(C([O])=O)CC1; 3.772
C-C: COC(=O)C1CC[CH]CC1 + [CH3]; 3.883
C-H: COC(=O)[C]1CCC(C)CC1 + [H]; 3.949
C-C: CO[C]=O + CC1CC[CH]CC1; 4.029
C-H: COC(=O)C1CC[C](C)CC1 + [H]; 4.226
C-H: [CH2]OC(=O)C1CCC(C)CC1 + [H]; 4.302
C-H: COC(=O)C1C[CH]C(C)CC1 + [H]; 4.305
C-H: COC(=O)C1[CH]CC(C)CC1 + [H]; 4.325
C-O: C[O] + CC1CCC([C]=O)CC1; 4.336
C-H: [CH2]C1CCC(C(=O)OC)CC1 + [H]; 4.414